# Calculated bond dissociation enthalpy by substituent (isolated molecules, 298.15 K, machine-learned potential, ±0.5 kcal/mol)

substituent	molecule	product	bond dissociation enthalpy (kcal/mol)
2-furyl	CP(C)CC(=O)Cc1ccco1	CP(C)C[C]=O + [CH2]c1ccco1	68.3
vinyl	C=CCC(=O)CP(C)C	[CH2]C=C + CP(C)C[C]=O	68.7
4-chlorophenyl	CP(C)CC(=O)Cc1ccc(Cl)cc1	CP(C)C[C]=O + [CH2]c1ccc(Cl)cc1	71.2
hydroxy	CP(C)CC(=O)CO	CP(C)C[C]=O + [CH2]O	82.5
H	CC(=O)CP(C)C	[CH3] + CP(C)C[C]=O	84.1
cyanomethyl	CP(C)CC(=O)CCC#N	CP(C)C[C]=O + [CH2]CC#N	85.0

substituent	molecule	product	bond dissociation enthalpy (kcal/mol)
2-furyl	ClC(Cl)Cc1ccco1	ClC(Cl)[CH]c1ccco1 + [H]	87.2
methoxy	COCC(Cl)Cl	CO[CH]C(Cl)Cl + [H]	93.9
cyano	N#CCC(Cl)Cl	N#C[CH]C(Cl)Cl + [H]	94.3
carboxy	O=C(O)CC(Cl)Cl	O=C(O)[CH]C(Cl)Cl + [H]	95.8
2-hydroxyethyl	OCCCC(Cl)Cl	OCC[CH]C(Cl)Cl + [H]	98.8
ethyl	CCCC(Cl)Cl	CC[CH]C(Cl)Cl + [H]	99.2
aminomethyl	NCCC(Cl)Cl	NC[CH]C(Cl)Cl + [H]	99.9
fluoro	FCC(Cl)Cl	F[CH]C(Cl)Cl + [H]	100.1
hydroxymethyl	OCCC(Cl)Cl	OC[CH]C(Cl)Cl + [H]	100.8
H	CC(Cl)Cl	[CH2]C(Cl)Cl + [H]	102.8

substituent	molecule	product	bond dissociation enthalpy (kcal/mol)
aminomethyl	C#CCOC(=O)C(N)CN	C#CC[O] + NCC(N)[C]=O	98.9
methoxy	C#CCOC(=O)C(N)OC	C#CC[O] + COC(N)[C]=O	99.1
amino	C#CCOC(=O)C(N)N	C#CC[O] + NC(N)[C]=O	99.2
methyl	C#CCOC(=O)C(C)N	C#CC[O] + CC(N)[C]=O	99.2
methoxycarbonyl	C#CCOC(=O)C(N)C(=O)OC	C#CC[O] + COC(=O)C(N)[C]=O	99.2
ethyl	C#CCOC(=O)C(N)CC	C#CC[O] + CCC(N)[C]=O	99.3
vinyl	C#CCOC(=O)C(N)C=C	C#CC[O] + C=CC(N)[C]=O	99.3
tert-butyl	C#CCOC(=O)C(N)C(C)(C)C	C#CC[O] + CC(C)(C)C(N)[C]=O	99.3
H	C#CCOC(=O)CN	C#CC[O] + NC[C]=O	99.4
dimethylamino	C#CCOC(=O)C(N)N(C)C	C#CC[O] + CN(C)C(N)[C]=O	99.4
acetamido	C#CCOC(=O)C(N)NC(C)=O	C#CC[O] + CC(=O)NC(N)[C]=O	99.5
isopropyl	C#CCOC(=O)C(N)C(C)C	C#CC[O] + CC(C)C(N)[C]=O	99.6
ethynyl	C#CCOC(=O)C(N)C#C	C#CC[O] + C#CC(N)[C]=O	99.6
cyclopropyl	C#CCOC(=O)C(N)C1CC1	C#CC[O] + NC([C]=O)C1CC1	99.6
benzyl	C#CCOC(=O)C(N)Cc1ccccc1	C#CC[O] + NC([C]=O)Cc1ccccc1	99.7
phenyl	C#CCOC(=O)C(N)c1ccccc1	C#CC[O] + NC([C]=O)c1ccccc1	100.1
hydroxymethyl	C#CCOC(=O)C(N)CO	C#CC[O] + NC([C]=O)CO	100.2
formyl	C#CCOC(=O)C(N)C=O	C#CC[O] + NC([C]=O)C=O	100.2
fluoro	C#CCOC(=O)C(N)F	C#CC[O] + NC(F)[C]=O	100.3
carboxy	C#CCOC(=O)C(N)C(=O)O	C#CC[O] + NC([C]=O)C(=O)O	100.3
trifluoromethyl	C#CCOC(=O)C(N)C(F)(F)F	C#CC[O] + NC([C]=O)C(F)(F)F	100.4
methylthio	C#CCOC(=O)C(N)SC	C#CC[O] + CSC(N)[C]=O	100.4
acetoxy	C#CCOC(=O)C(N)OC(C)=O	C#CC[O] + CC(=O)OC(N)[C]=O	100.5
cyano	C#CCOC(=O)C(N)C#N	C#CC[O] + N#CC(N)[C]=O	100.6
mercapto	C#CCOC(=O)C(N)S	C#CC[O] + NC(S)[C]=O	100.8
acetyl	C#CCOC(=O)C(N)C(C)=O	C#CC[O] + CC(=O)C(N)[C]=O	100.8
carbamoyl	C#CCOC(=O)C(N)C(N)=O	C#CC[O] + NC(=O)C(N)[C]=O	101.0
chloro	C#CCOC(=O)C(N)Cl	C#CC[O] + NC(Cl)[C]=O	101.1
hydroxy	C#CCOC(=O)C(N)O	C#CC[O] + NC(O)[C]=O	101.2
bromo	C#CCOC(=O)C(N)Br	C#CC[O] + NC(Br)[C]=O	101.4
nitro	C#CCOC(=O)C(N)[N+](=O)[O-]	C#CC[O] + NC([C]=O)[N+](=O)[O-]	101.7
methylsulfonyl	C#CCOC(=O)C(N)S(C)(=O)=O	C#CC[O] + CS(=O)(=O)C(N)[C]=O	101.8